**Conformers of Cl/C=C/C=C\C=C\Cc1ccccc1, calculated (gas phase, atoms numbered as in the SMILES, hydrogens last, ±0.4 kJ/mol)**

{"conformer": "1", "shape": "C2-C3-C4-C5 180°; C4-C5-C6-C7 180°; C6-C7-C8-C9 0°; C7-C8-C9-C10 -88°", "energy_above_the_lowest_kj_per_mol": 0.0}
{"conformer": "2", "shape": "C2-C3-C4-C5 178°; C4-C5-C6-C7 -178°; C6-C7-C8-C9 121°; C7-C8-C9-C10 -56°", "energy_above_the_lowest_kj_per_mol": 1.9}
{"conformer": "3", "shape": "C2-C3-C4-C5 -179°; C4-C5-C6-C7 178°; C6-C7-C8-C9 116°; C7-C8-C9-C10 -65°", "energy_above_the_lowest_kj_per_mol": 2.0}
{"conformer": "4", "shape": "C2-C3-C4-C5 -179°; C4-C5-C6-C7 179°; C6-C7-C8-C9 -121°; C7-C8-C9-C10 -100°", "energy_above_the_lowest_kj_per_mol": 2.4}
{"conformer": "5", "shape": "C2-C3-C4-C5 -179°; C4-C5-C6-C7 177°; C6-C7-C8-C9 -123°; C7-C8-C9-C10 77°", "energy_above_the_lowest_kj_per_mol": 2.5}